Computed conformers (isolated molecules, atoms numbered as in the SMILES, hydrogens last, ±0.004 eV)

C1CN[C@H]2CNCN[C@H]2C1

conformer: shape, energy above the lowest (eV)
- 1: C5 on C4 equatorial; N8 on C9 axial; N3 on C4 axial; C10 on C9 equatorial, 0.000
- 2: C5 on C4 axial; N8 on C9 equatorial; N3 on C4 equatorial; C10 on C9 axial, 0.338

C1CN[C@H]2CNCN[C@@H]2C1

- 1: C5 on C4 equatorial; N8 on C9 equatorial; N3 on C4 equatorial; C10 on C9 equatorial, 0.000
- 2: C5 on C4 equatorial; N8 on C9 equatorial; N3 on C4 equatorial; C10 on C9 equatorial, 0.016
- 3: C5 on C4 equatorial; N8 on C9 equatorial; N3 on C4 equatorial; C10 on C9 equatorial, 0.134
- 4: differs in other angles, 0.293

C1CN[C@H]2COC[C@H]2C1

- 1: C5 on C4 equatorial; C7 on C8 axial, 0.000
- 2: differs in other angles, 0.105
- 3: differs in other angles, 0.128

C1CN[C@H]2COC[C@H]3CCSC[C@]32SC1

- 1: differs in other angles, 0.000
- 2: differs in other angles, 0.037
- 3: differs in other angles, 0.151
- 4: differs in other angles, 0.152
- 5: differs in other angles, 0.179